Computed geometry (gas phase, Å, at the energy minimum):

30
C9H17F2PS
S 0.552 0.515 0.923
H -0.380 0.709 3.674
C 1.975 1.248 -1.962
H 1.955 1.913 -1.099
H -0.591 2.177 -1.042
H 2.102 1.838 -2.868
C -0.835 1.539 -1.894
C -0.700 -1.621 2.178
H 1.335 -1.242 -0.480
H -0.684 -2.304 3.029
C -1.001 2.371 -3.163
C -0.733 -2.421 0.882
H -1.774 1.033 -1.659
P 0.450 0.238 -2.122
H -0.830 -2.175 -1.255
H -1.275 1.742 -4.009
C 0.513 -0.704 2.271
H -1.606 -1.014 2.258
H -1.695 -0.937 -0.347
H 1.437 -1.287 2.250
C -0.787 -1.544 -0.364
H 2.835 0.584 -1.876
C 0.428 -0.627 -0.480
F 1.604 0.836 3.694
H -0.078 2.891 -3.420
C 0.495 0.067 3.571
H 0.155 -3.058 0.831
H -1.596 -3.087 0.896
H -1.777 3.125 -3.034
F 0.504 -0.806 4.616
SMILES: CC[P@@](C)[C@@H]1CCC[C@H](C(F)F)S1

30
C9H17F2PS
H 1.112 0.342 3.513
C -2.678 -0.315 -1.380
H 0.703 1.212 -0.553
C 0.020 1.532 2.089
H -3.293 -0.442 -2.271
H -2.355 -1.294 -1.028
H -1.194 2.401 0.536
H 0.900 2.123 1.815
H -0.498 2.087 2.872
F 2.689 -1.640 3.142
H 2.294 -2.519 1.401
C -0.892 1.406 0.872
C -0.366 -0.331 -2.972
C 0.471 0.186 2.644
C 1.792 -1.913 2.155
H 0.988 1.216 -3.672
H 1.488 -0.423 -4.088
H -1.799 0.865 1.150
H -0.981 -0.384 -3.874
H 1.676 0.155 -2.439
C 1.242 -0.616 1.606
H -0.308 -1.340 -2.560
P -1.274 0.785 -1.821
C 1.027 0.187 -3.314
H -0.392 -0.396 2.967
S 0.228 -1.015 0.153
F 0.810 -2.664 2.713
H 2.107 -0.044 1.259
H -3.295 0.154 -0.616
C -0.222 0.684 -0.296
SMILES: CC[P@@](C)[C@H]1CCC[C@@H](C(F)F)S1

30
C9H17F2PS
S 1.082 -0.360 -0.534
C -0.672 1.717 -2.309
C 1.838 -0.845 1.043
H 1.511 -2.117 2.731
F 2.645 0.019 3.084
C 0.997 -1.865 1.804
C -0.353 2.963 -1.491
F 3.156 1.093 1.257
H 1.326 1.059 2.022
H -0.397 -0.506 2.745
H 0.322 2.725 -0.669
C -1.573 -0.938 -2.498
H -1.252 1.985 -3.195
C 2.169 0.388 1.860
H -1.258 3.405 -1.075
H 0.951 -2.770 1.196
H -1.285 -1.985 0.227
H -0.551 0.942 0.640
H -2.081 -1.797 -2.062
C -0.422 -1.393 2.105
P -1.720 0.516 -1.385
H 2.795 -1.290 0.764
H -2.239 -0.796 1.110
H -0.539 -1.204 -2.713
H 0.137 3.716 -2.107
C -0.600 0.042 0.019
H 0.247 1.240 -2.656
H -2.080 -0.693 -3.431
C -1.219 -1.085 0.843
H -0.935 -2.168 2.676
SMILES: CC[P@@](C)[C@H]1CCC[C@H](C(F)F)S1